# Calculated effects of one substituent (gas phase, 298.15 K, ±0.02 eV)

## Bond dissociation enthalpy

substituent: molecule; product; bond dissociation enthalpy (eV)
4-nitrophenyl: NC(CBr)c1ccc([N+](=O)[O-])cc1; [NH2] + O=[N+]([O-])c1ccc([CH]CBr)cc1; 3.223
phenyl: NC(CBr)c1ccccc1; [NH2] + BrC[CH]c1ccccc1; 3.237
cyano: N#CC(N)CBr; N#C[CH]CBr + [NH2]; 3.374
benzyl: NC(CBr)Cc1ccccc1; [NH2] + BrC[CH]Cc1ccccc1; 3.642
H: NCCBr; [NH2] + [CH2]CBr; 3.657
2-hydroxyethyl: NC(CBr)CCO; [NH2] + OCC[CH]CBr; 3.659
allyl: C=CCC(N)CBr; C=CC[CH]CBr + [NH2]; 3.663
aminomethyl: NCC(N)CBr; NC[CH]CBr + [NH2]; 3.676

## Deprotonation enthalpy

substituent: molecule; product; deprotonation enthalpy (eV)
nitro: O=[N+]([O-])CNc1cccc(Br)c1; O=[N+]([O-])C[N-]c1cccc(Br)c1; 14.870
carbamoyl: NC(=O)CNc1cccc(Br)c1; NC(=O)C[N-]c1cccc(Br)c1; 14.976
hydroxymethyl: OCCNc1cccc(Br)c1; OCC[N-]c1cccc(Br)c1; 15.101
mercapto: SCNc1cccc(Br)c1; SC[N-]c1cccc(Br)c1; 15.189
methoxy: COCNc1cccc(Br)c1; COC[N-]c1cccc(Br)c1; 15.342
dimethylamino: CN(C)CNc1cccc(Br)c1; CN(C)C[N-]c1cccc(Br)c1; 15.362
vinyl: C=CCNc1cccc(Br)c1; C=CC[N-]c1cccc(Br)c1; 15.389
H: CNc1cccc(Br)c1; C[N-]c1cccc(Br)c1; 15.499

## Hydrogenation of the C=O bond with [H][H]

substituent: molecule; product; reaction enthalpy (eV)
trifluoromethyl: N#CCC(=O)C(F)(F)F; N#CCC(O)C(F)(F)F; -1.122
H: N#CCC=O; N#CCCO; -0.908
cyanomethyl: N#CCC(=O)CC#N; N#CCC(O)CC#N; -0.893
trimethylsilyl: C[Si](C)(C)C(=O)CC#N; C[Si](C)(C)C(O)CC#N; -0.825
benzyl: N#CCC(=O)Cc1ccccc1; N#CCC(O)Cc1ccccc1; -0.762
methyl: CC(=O)CC#N; CC(O)CC#N; -0.740
4-cyanophenyl: N#CCC(=O)c1ccc(C#N)cc1; N#CCC(O)c1ccc(C#N)cc1; -0.737